Calculated isomers of C8H14O3Si (gas phase, 298.15 K, ±0.02 eV):

| isomer | ΔH relative to the lowest isomer listed (eV) |
| --- | --- |
| COC([SiH3])(Cc1ccco1)OC | 3.215 |
| C[Si](C)(C)/C=C/C(=O)OCC=O | 0.856 |
| C[Si](C)(C)/C=C/C(=O)CC(=O)O | 0.170 |
| C[Si](C)(C)CC(=O)/C=C/C(=O)O | 0.000 |